Computed tautomeric equilibria (isolated molecules, 298.15 K, machine-learned potential, ±0.6 kcal/mol)

| tautomer A | tautomer B | ΔH (A to B) (kcal/mol) | ΔG (A to B) (kcal/mol) | B at equilibrium (%) |
| --- | --- | --- | --- | --- |
| C[Si](C)(C)C=C(O)OC(F)(F)F | C[Si](C)(C)CC(=O)OC(F)(F)F | -23.2 | -22.6 | >99 |
| C=C(O)N=C1CC(C(=O)OC)N=N1 | COC(=O)c1cc(NC(C)=O)n[nH]1 | -54.3 | -55.2 | >99 |
| C=C(O)N=C1CC(C(=O)OC)=NN1 | COC(=O)c1cc(NC(C)=O)n[nH]1 | -39.7 | -40.3 | >99 |
| COC(=O)C1=NN=C(N=C(C)O)C1 | COC(=O)c1cc(NC(C)=O)n[nH]1 | -24.8 | -25.6 | >99 |
| COC(O)=C1CC(=NC(C)=O)N=N1 | COC(=O)c1cc(NC(C)=O)n[nH]1 | -51.3 | -51.5 | >99 |
| C=CC1C=C(O)N(C#N)CC1 | C=CC1CCN(C#N)C(=O)C1 | -18.7 | -18.1 | >99 |